Computed electron affinities of radicals (gas phase, 298.15 K, ±0.5 kcal/mol)

radical	anion	electron affinity (kcal/mol)
[CH2]S(=O)(=O)CC(=O)C=C	C=CC(=O)CS([CH2-])(=O)=O	58.7
C=CC(=O)[CH]S(C)(=O)=O	C=CC(=O)[CH-]S(C)(=O)=O	75.6